**Calculated conformers (gas phase, atoms numbered as in the SMILES, hydrogens last, from a machine-learned potential, ±0.4 kJ/mol)**

Cc1cc(S(=O)(=O)c2nnn(/C=N\O/C=N\O)n2)nc(Br)n1:

conformer,shape,relative energy (kJ/mol)
1,C3-C4-S5-O6 -134°; C4-S5-C8-N9 155°; N10-N11-C12-N13 -165°; C12-N13-O14-C15 175°; N13-O14-C15-N16 -175°,0.00
2,C3-C4-S5-O6 -18°; C4-S5-C8-N9 61°; N10-N11-C12-N13 4°; C12-N13-O14-C15 180°; N13-O14-C15-N16 -179°,10.08
3,C3-C4-S5-O6 -21°; C4-S5-C8-N9 61°; N10-N11-C12-N13 178°; C12-N13-O14-C15 180°; N13-O14-C15-N16 179°,11.25
4,C3-C4-S5-O6 -19°; C4-S5-C8-N9 58°; N10-N11-C12-N13 173°; C12-N13-O14-C15 -180°; N13-O14-C15-N16 179°,11.48

Cc1cc(S(C)(=O)=O)ccc1CCn1nnnc1NN:

conformer,shape,relative energy (kJ/mol)
1,C3-C4-S5-C6 84°; C10-C11-C12-C13 76°; C11-C12-C13-N14 62°; C12-C13-N14-N15 84°; N17-C18-N19-N20 141°,0.00
2,C3-C4-S5-C6 90°; C10-C11-C12-C13 94°; C11-C12-C13-N14 -52°; C12-C13-N14-N15 105°; N17-C18-N19-N20 137°,1.13
3,C3-C4-S5-C6 91°; C10-C11-C12-C13 94°; C11-C12-C13-N14 -50°; C12-C13-N14-N15 100°; N17-C18-N19-N20 13°,1.74
4,C3-C4-S5-C6 87°; C10-C11-C12-C13 -89°; C11-C12-C13-N14 -179°; C12-C13-N14-N15 79°; N17-C18-N19-N20 -129°,4.77
5,C3-C4-S5-C6 -92°; C10-C11-C12-C13 -91°; C11-C12-C13-N14 178°; C12-C13-N14-N15 -97°; N17-C18-N19-N20 -131°,6.27

Cc1cc(S(N)(=O)=O)c(C(=O)C(C)C)cc1F:

conformer,shape,relative energy (kJ/mol)
1,C3-C4-S5-N6 109°; C4-S5-N6-H22 57°; C4-C9-C10-O11 53°; C9-C10-C12-C13 62°; hydrogen bond N6-H···O11 2.03 Å,0.00
2,C3-C4-S5-N6 105°; C4-S5-N6-H22 -151°; C4-C9-C10-O11 50°; C9-C10-C12-C13 -173°; hydrogen bond N6-H···O11 2.11 Å,5.38
3,C3-C4-S5-N6 108°; C4-S5-N6-H22 -72°; C4-C9-C10-O11 67°; C9-C10-C12-C13 27°; hydrogen bond N6-H···O11 2.08 Å,7.82
4,C3-C4-S5-N6 102°; C4-S5-N6-H22 78°; C4-C9-C10-O11 73°; C9-C10-C12-C13 159°; hydrogen bond N6-H···O11 2.22 Å,12.88

Cc1cc(S(N)(=O)=O)c2cnccc2c1:

conformer,shape,relative energy (kJ/mol)
1,C3-C4-S5-N6 116°; C4-S5-N6-H20 132°,0.00
2,C3-C4-S5-N6 112°; C4-S5-N6-H20 -66°,0.41
3,C3-C4-S5-N6 0°; C4-S5-N6-H20 117°,5.55

Cc1cc(S(N)(=O)=O)cc2c(Cl)cc(OC(F)(F)F)cc12:

conformer,shape,relative energy (kJ/mol)
1,C3-C4-S5-N6 75°; C4-S5-N6-H26 106°; C13-C14-O15-C16 179°; C14-O15-C16-F17 61°,0.00
2,C3-C4-S5-N6 73°; C4-S5-N6-H26 -128°; C13-C14-O15-C16 94°; C14-O15-C16-F17 -177°,0.80
3,C3-C4-S5-N6 73°; C4-S5-N6-H26 -130°; C13-C14-O15-C16 3°; C14-O15-C16-F17 59°,3.18

Cc1cc(S)c(N)c(O)n1:

conformer,shape,relative energy (kJ/mol)
1,C3-C4-S5-H15 141°; C4-C6-N7-H16 -167°; C6-C8-O9-H18 -179°,0.00
2,C3-C4-S5-H15 22°; C4-C6-N7-H16 165°; C6-C8-O9-H18 179°,3.11
3,C3-C4-S5-H15 -1°; C4-C6-N7-H16 -59°; C6-C8-O9-H18 0°,22.28

18
Cc1cc(S)c(N)c(O)n1 conformer 1, 0.00 kJ/mol
C -1.838 1.886 1.298
C -0.900 0.921 0.642
C -0.411 -0.194 1.294
C 0.467 -1.057 0.626
S 1.122 -2.459 1.470
C 0.842 -0.774 -0.680
N 1.683 -1.591 -1.431
C 0.264 0.373 -1.246
O 0.612 0.651 -2.527
N -0.561 1.189 -0.636
H -1.400 2.883 1.314
H -2.061 1.585 2.319
H -2.770 1.947 0.738
H -0.710 -0.413 2.309
H 1.059 -3.292 0.422
H 2.018 -1.135 -2.266
H 2.437 -1.987 -0.890
H 0.149 1.465 -2.755

18
Cc1cc(S)c(N)c(O)n1 conformer 2, 3.11 kJ/mol
C -2.149 0.925 1.615
C -1.038 0.448 0.731
C 0.286 0.747 0.986
C 1.281 0.273 0.121
S 2.992 0.629 0.342
C 0.920 -0.491 -0.979
N 1.832 -0.962 -1.921
C -0.455 -0.723 -1.138
O -0.814 -1.474 -2.209
N -1.399 -0.288 -0.340
H -2.840 1.546 1.047
H -1.765 1.504 2.452
H -2.712 0.078 2.003
H 0.552 1.351 1.841
H 2.907 0.902 1.647
H 1.450 -1.690 -2.503
H 2.725 -1.221 -1.530
H -1.773 -1.552 -2.166

18
Cc1cc(S)c(N)c(O)n1 conformer 3, 22.28 kJ/mol
C 0.078 -1.856 2.264
C -0.048 -0.942 1.080
C 0.898 0.051 0.854
C 0.756 0.869 -0.267
S 1.877 2.155 -0.683
C -0.326 0.666 -1.113
N -0.603 1.424 -2.293
C -1.220 -0.361 -0.782
O -2.279 -0.580 -1.576
N -1.098 -1.147 0.274
H 0.142 -1.287 3.191
H 0.979 -2.464 2.185
H -0.786 -2.512 2.308
H 1.729 0.177 1.534
H 2.683 1.979 0.368
H -0.721 2.408 -2.086
H 0.142 1.341 -2.974
H -2.205 0.079 -2.285